# Computed enthalpies of isomers (gas phase, 298.15 K)

## C11H13F (±0.2 kcal/mol)

isomer: enthalpy above the lowest of these (kcal/mol)
- F[C@@H]1CC[C@H](c2ccccc2)C1: 0.0
- F[C@@H]1CC[C@@H](c2ccccc2)C1: 0.3

## C12H20 (±0.5 kcal/mol)

- CC(C)(C)[C@@H]1C[C@H]1/C=C/C1CC1: 0.4
- CC(C)[C@@H]1C[C@H]1/C=C/C1CCC1: 0.0

## C11H8OS (±0.6 kcal/mol)

- C#CCc1ccc(-c2cccs2)o1: 58.5
- O=Cc1cccc2ccc(S)cc12: 0.0
- CC#Cc1ccc(-c2ccco2)s1: 53.5
- C(#Cc1cccs1)Cc1ccco1: 60.3

## C11H14N2O2S (±0.7 kcal/mol)

- CC(=O)NCC(=S)OCc1ccc(N)cc1: 19.9
- CS(=O)(=O)C[C@@](N)(C#N)Cc1ccccc1: 34.3
- C=C[C@@H](N/C=C\S(C)(=O)=O)c1ccncc1: 61.1
- CS(=O)(=O)[C@@](N)(C#N)CCc1ccccc1: 37.3
- CS[C@@H](NC(C)=O)NC(=O)c1ccccc1: 3.2
- COc1ccc([C@@](N)(C#N)C[S@@](C)=O)cc1: 57.9
- Cc1ccc([C@@](N)(C#N)CS(C)(=O)=O)cc1: 34.2
- CSc1cccc(NC(=O)CNC(C)=O)c1: 0.8
- CSc1cccc(C(=O)NCNC(C)=O)c1: 0.0
- COc1ccc(NC(=S)NCC(C)=O)cc1: 28.8
- CC(=O)NCOC(=S)Cc1ccc(N)cc1: 14.8
- CSCNC(=O)c1cccc(NC(C)=O)c1: 2.8

## C8H11N (±0.4 kcal/mol)

- C#CC(=N)CC1CCC1: 0.0
- C#CCCC#CN(C)C: 27.0

## C16H11F (±0.3 kcal/mol)

- C#Cc1cccc(/C=C\c2ccc(F)cc2)c1: 2.9
- C#Cc1cccc(/C=C/c2ccc(F)cc2)c1: 0.0